# Conformers, computed (isolated molecules, atoms numbered as in the SMILES, hydrogens last, ±0.1 kcal/mol)

## N#C[C@]1(C[N+](=O)[O-])CC[C@]2(CCO)CC[C@H](S)[C@H](Br)[C@@]2(CO)[C@@H]1Cl

| conformer | shape | ΔE (kcal/mol) |
| --- | --- | --- |
| 1 | C2-C3-C4-N5 -173°; C3-C4-N5-O6 96°; C9-C10-C11-C12 -51°; C10-C11-C12-O13 -74°; C11-C12-O13-H35 -174° | 0.00 |
| 2 | C2-C3-C4-N5 -71°; C3-C4-N5-O6 -100°; C9-C10-C11-C12 -61°; C10-C11-C12-O13 179°; C11-C12-O13-H35 -74° | 2.48 |
| 3 | C2-C3-C4-N5 -172°; C3-C4-N5-O6 100°; C9-C10-C11-C12 -56°; C10-C11-C12-O13 177°; C11-C12-O13-H35 61° | 2.91 |
| 4 | C2-C3-C4-N5 -165°; C3-C4-N5-O6 115°; C9-C10-C11-C12 -93°; C10-C11-C12-O13 63°; C11-C12-O13-H35 174° | 3.62 |

## N#C[C@]1(C[N+](=O)[O-])CC[C@@]2(CCO)CC[C@H](S)[C@H](Br)[C@@]2(CO)[C@H]1Cl

| conformer | shape | ΔE (kcal/mol) |
| --- | --- | --- |
| 1 | C2-C3-C4-N5 73°; C3-C4-N5-O6 164°; C9-C10-C11-C12 78°; C10-C11-C12-O13 -61°; C11-C12-O13-H35 -172°; C2 on C3 axial; C4 on C3 equatorial; C11 on C10 equatorial; C14 on C10 axial; C18 on C20 equatorial; C21 on C20 axial; Cl24 on C23 axial; C9 on C10 equatorial; C11 on C10 axial; S17 on C16 equatorial; Br19 on C18 axial; C21 on C20 equatorial; C23 on C20 axial | 0.00 |
| 2 | C2-C3-C4-N5 -44°; C3-C4-N5-O6 -65°; C9-C10-C11-C12 71°; C10-C11-C12-O13 -175°; C11-C12-O13-H35 63°; C2 on C3 axial; C4 on C3 equatorial; C11 on C10 equatorial; C14 on C10 axial; C18 on C20 equatorial; C21 on C20 axial; Cl24 on C23 axial; C9 on C10 equatorial; C11 on C10 axial; S17 on C16 equatorial; Br19 on C18 axial; C21 on C20 equatorial; C23 on C20 axial | 2.57 |
| 3 | C2-C3-C4-N5 -161°; C3-C4-N5-O6 -134°; C9-C10-C11-C12 71°; C10-C11-C12-O13 -175°; C11-C12-O13-H35 63°; C2 on C3 axial; C4 on C3 equatorial; C11 on C10 equatorial; C14 on C10 axial; C18 on C20 equatorial; C21 on C20 axial; Cl24 on C23 axial; C9 on C10 equatorial; C11 on C10 axial; S17 on C16 equatorial; Br19 on C18 axial; C21 on C20 equatorial; C23 on C20 axial | 3.94 |
| 4 | C2-C3-C4-N5 66°; C3-C4-N5-O6 171°; C9-C10-C11-C12 45°; C10-C11-C12-O13 -84°; C11-C12-O13-H35 -69° | 4.89 |
| 5 | C2-C3-C4-N5 66°; C3-C4-N5-O6 168°; C9-C10-C11-C12 71°; C10-C11-C12-O13 -164°; C11-C12-O13-H35 -172° | 5.33 |

## CC(C)CCN(C)c1coc(Cl)n1

| conformer | shape | ΔE (kcal/mol) |
| --- | --- | --- |
| 1 | C1-C2-C4-C5 -67°; C2-C4-C5-N6 -65°; C4-C5-N6-C7 -57°; C5-N6-C8-C9 -152° | 0.00 |
| 2 | C1-C2-C4-C5 180°; C2-C4-C5-N6 -57°; C4-C5-N6-C7 -75°; C5-N6-C8-C9 140° | 0.01 |
| 3 | C1-C2-C4-C5 174°; C2-C4-C5-N6 -173°; C4-C5-N6-C7 -69°; C5-N6-C8-C9 -150° | 0.30 |
| 4 | C1-C2-C4-C5 64°; C2-C4-C5-N6 180°; C4-C5-N6-C7 -68°; C5-N6-C8-C9 12° | 1.26 |
| 5 | C1-C2-C4-C5 170°; C2-C4-C5-N6 -62°; C4-C5-N6-C7 123°; C5-N6-C8-C9 -153° | 1.47 |